Reaction enthalpies from bond strengths, computed (gas phase, 298.15 K, bond dissociation enthalpies in kJ/mol, machine-learned potential, ±2 kJ/mol):

OCCC#CCC1CC1 + hydrogen sulfide, S → OCCS + propargylcyclopropane, C#CCC1CC1
Broken: C-C in OCCC#CCC1CC1 527.7, S-H in hydrogen sulfide, S 380.5
Formed: C-S in OCCS 320.0, C-H in propargylcyclopropane, C#CCC1CC1 557.2
ΔH = 908.2 - 877.2 = 31.0 kJ/mol